Computed reaction thermochemistry (gas phase, 298.15 K, from a machine-learned potential, ±0.03 eV)

| reaction | type | ΔH (eV) | ΔG (eV) | log10 K |
| --- | --- | --- | --- | --- |
| C=CCNC(=O)CC=O + C=CC=C (1,3-butadiene) = O=CCC(=O)NCC1CC=CCC1 | Diels-Alder reaction with 1,3-butadiene | -1.773 | -1.113 | 18.8 |
| C=CCNC(=O)CC=O + O (water) = C=CCN + O=CCC(=O)O | hydrolysis of the C(=O)-N bond | 0.359 | 0.293 | -4.9 |
| C=CCNC(=O)CCC + BrBr (bromine) = CCCC(=O)NCC(Br)CBr | addition of bromine to the C=C bond | -1.339 | -0.813 | 13.7 |
| C=CCNC(=O)CCC + Cl (hydrogen chloride) = CCCC(=O)NCCCCl | addition of hydrogen chloride to the C=C bond | -0.735 | -0.246 | 4.2 |
| C=CCNC(=O)CCl + C=CC=C (1,3-butadiene) = O=C(CCl)NCC1CC=CCC1 | Diels-Alder reaction with 1,3-butadiene | -1.775 | -1.108 | 18.7 |
| C=CCNC(=O)CCl + [H][H] (hydrogen) = CCCNC(=O)CCl | hydrogenation of the C=C bond | -1.354 | -0.976 | 16.5 |
| C=CCNC(=O)CF + O (water) = O=C(CF)NCCCO | addition of water to the C=C bond | -0.583 | -0.032 | 0.5 |
| C=CCNC(=O)CF + Cl (hydrogen chloride) = CC(Cl)CNC(=O)CF | addition of hydrogen chloride to the C=C bond | -0.836 | -0.357 | 6.0 |
| C=CCNC(=O)COC + ClCl (chlorine) = C=CC(Cl)NC(=O)COC + Cl (hydrogen chloride) | chlorination of a saturated carbon | -1.306 | -1.286 | 21.7 |
| C=CCNC(=O)COC + O (water) = COCC(=O)NCC(C)O | addition of water to the C=C bond | -0.666 | -0.149 | 2.5 |
| C=CCNC(=O)CSC + C=CC=C (1,3-butadiene) = CSCC(=O)NCC1CC=CCC1 | Diels-Alder reaction with 1,3-butadiene | -1.788 | -1.131 | 19.1 |
| C=CCNC(=O)CSC + ClCl (chlorine) = C=CCNC(=O)CSCCl + Cl (hydrogen chloride) | chlorination of a saturated carbon | -1.130 | -1.104 | 18.7 |
| CC#CCC(=O)NCF + ClCl (chlorine) = CC#CCC(=O)NC(F)Cl + Cl (hydrogen chloride) | chlorination of a saturated carbon | -1.270 | -1.243 | 21.0 |
| CC#CCC(=O)NCF + C (methane) = C#CC (propyne) + CCC(=O)NCF | exchange of groups with methane | 0.314 | 0.307 | -5.2 |
| CC#CCNC(=O)CO + C (methane) = C#CC (propyne) + CCNC(=O)CO | exchange of groups with methane | 0.153 | 0.151 | -2.6 |
| CC#CCNC(=O)CO = CC#CCNC(=O)C=O + [H][H] (hydrogen) | loss of hydrogen from the alcohol | 0.910 | 0.545 | -9.2 |